# Calculated electron affinities of radicals (isolated molecules, 298.15 K, machine-learned potential, ±0.6 kcal/mol)

radical	anion	electron affinity (kcal/mol)
CC(=O)[C]1CCC(Cc2ccccc2)C1	CC(=O)[C-]1CCC(Cc2ccccc2)C1	34.0
[CH2]C(=O)C1CCC(Cc2ccccc2)C1	[CH2-]C(=O)C1CCC(Cc2ccccc2)C1	45.7
[O]c1ccc(N[N+](=O)[O-])o1	O=[N+]([O-])Nc1ccc([O-])o1	53.5
NC[N]S(=O)(=O)c1cccc(F)c1	NC[N-]S(=O)(=O)c1cccc(F)c1	77.7